Relaxed molecules, computed positions (Å). Atoms in the order of the SMILES, hydrogens last

Positions:
C1 -0.374 1.026 -1.245
C2 0.337 -0.262 -0.926
O3 -0.557 -1.331 -0.914
S4 1.214 -0.266 0.694
C5 -0.171 0.198 1.735
O6 1.410 -1.732 0.912
H7 -0.729 0.996 -2.273
H8 -1.234 1.159 -0.593
H9 0.299 1.876 -1.138
H10 1.161 -0.442 -1.626
H11 -0.088 -2.058 -0.472
H12 -1.031 -0.414 1.470
H13 -0.382 1.259 1.617
H14 0.143 -0.006 2.755

Bonds of each atom but hydrogen, with their lengths:
C1: C2 1.505, H7 1.088, H8 1.087, H9 1.089
C2: C1 1.505, O3 1.394, S4 1.842, H10 1.096
O3: C2 1.394, H11 0.972
S4: C2 1.842, C5 1.794, O6 1.495
C5: S4 1.794, H12 1.088, H13 1.088, H14 1.087
O6: S4 1.495

Double bond: S4=O6

SMILES: C[C@H](O)[S@@](C)=O

---

Positions:
C1 0.762 -0.390 -2.670
C2 0.206 0.789 -1.872
C3 -0.028 0.428 -0.432
C4 -1.251 -0.103 -0.022
C5 -1.464 -0.471 1.298
C6 -0.440 -0.312 2.234
C7 -0.656 -0.680 3.602
N8 -0.832 -0.974 4.709
C9 0.790 0.214 1.837
C10 0.987 0.579 0.514
H11 0.073 -1.234 -2.638
H12 0.919 -0.116 -3.711
H13 1.714 -0.722 -2.255
H14 0.901 1.628 -1.926
H15 -0.733 1.122 -2.317
H16 -2.048 -0.222 -0.743
H17 -2.417 -0.872 1.612
H18 1.577 0.339 2.568
H19 1.939 0.995 0.212

Bonds of each atom but hydrogen, with their lengths:
C1: C2 1.528, H11 1.090, H12 1.088, H13 1.090
C2: C1 1.528, C3 1.503, H14 1.091, H15 1.091
C3: C2 1.503, C4 1.395, C10 1.396
C4: C3 1.395, C5 1.387, H16 1.081
C5: C4 1.387, C6 1.396, H17 1.081
C6: C5 1.396, C7 1.433, C9 1.395
C7: C6 1.433, N8 1.159
N8: C7 1.159
C9: C6 1.395, C10 1.386, H18 1.081
C10: C3 1.396, C9 1.386, H19 1.082

Triple bond: C7#N8
Aromatic bonds: C3:C4, C3:C10, C4:C5, C5:C6, C6:C9, C9:C10

SMILES: CCc1ccc(C#N)cc1